Reaction thermochemistry (calculated, isolated molecules, 298.15 K, ±3 kJ/mol):

reaction: type | ΔH (kJ/mol)
CN(C)CS(=O)(=O)NCS + ClCl (chlorine) = CN(C)CS(=O)(=O)NC(S)Cl + Cl (hydrogen chloride): chlorination of a saturated carbon | -106.9
CN(C)CS(=O)(=O)NCS(C)(=O)=O + ClCl (chlorine) = CN(C)C(Cl)S(=O)(=O)NCS(C)(=O)=O + Cl (hydrogen chloride): chlorination of a saturated carbon | -114.6